Deprotonation enthalpies of CC1CCN(C(=O)O)C1, calculated (isolated molecules, 298.15 K, ±2 kJ/mol)

| ion formed | atom | deprotonation enthalpy (kJ/mol) |
| --- | --- | --- |
| CC1CCN(C(=O)[O-])C1 | O | 1457.9 |